**Interaction energies, calculated (isolated molecules, molecules kept rigid in the shapes that they have in contact, zero with the same shapes far apart, ±0.1 kcal/mol)**

NC(N)=O and C=CC=O, H···O:

distance (Å)	energy (kcal/mol)
1.56	-3.0
1.76	-7.7
1.96	-8.7
2.16	-8.2
2.36	-7.1
2.66	-5.4
2.96	-4.0
3.46	-2.5
3.96	-1.6
4.96	-0.8
5.96	-0.4
7.96	-0.2

NC=O and Cc1ccccc1, O···C:

distance (Å)	energy (kcal/mol)
2.99	-2.9
3.19	-5.5
3.39	-6.1
3.59	-5.7
3.79	-5.0
4.09	-3.9
4.39	-2.9
4.89	-1.8
5.39	-1.1
6.39	-0.5
7.39	-0.2
9.39	-0.1

COCN=C=O and Fc1ccccc1, C···C:

distance (Å)	energy (kcal/mol)
2.85	-2.7
3.05	-4.7
3.25	-5.1
3.45	-4.9
3.65	-4.3
3.95	-3.4
4.25	-2.6
4.75	-1.7
5.25	-1.1
6.25	-0.5
7.25	-0.3
9.25	-0.1

[NH4+] and C1CCCC1, H···C:

distance (Å)	energy (kcal/mol)
1.72	-4.7
1.92	-8.9
2.12	-9.9
2.32	-9.3
2.52	-8.3
2.82	-6.5
3.12	-5.1
3.62	-3.3
4.12	-2.3
5.12	-1.2
6.12	-0.6
8.12	-0.3

C=C[P@@H]C and CN(C)C, P···N:

distance (Å)	energy (kcal/mol)
2.88	-2.2
3.08	-3.5
3.28	-3.8
3.48	-3.6
3.68	-3.2
3.98	-2.5
4.28	-1.9
4.78	-1.1
5.28	-0.7
6.28	-0.2
7.28	-0.1
9.28	0.0

CCCC and [H][H], C···H:

distance (Å)	energy (kcal/mol)
2.80	-0.2
3.00	-0.5
3.20	-0.5
3.40	-0.5
3.60	-0.4
3.90	-0.3
4.20	-0.2
4.70	-0.1
5.20	-0.1
6.20	0.0
7.20	0.0
9.20	0.0